**Reaction enthalpies from bond strengths (calculated, gas phase, 298.15 K, bond dissociation enthalpies in kcal/mol, ±0.6 kcal/mol)**

O=[N+]([O-])CNc1cccc(O)c1 + hydrogen sulfide (S) → O=[N+]([O-])CS + Nc1cccc(O)c1; broken C-N in O=[N+]([O-])CNc1cccc(O)c1 75.9, S-H in hydrogen sulfide (S) 90.9; formed C-S in O=[N+]([O-])CS 72.1, N-H in Nc1cccc(O)c1 90.9; ΔH 166.8 - 163.0 = 3.8 kcal/mol

O=[N+]([O-])CNc1cccc([N+](=O)[O-])c1 + ammonia (N) → NNc1cccc([N+](=O)[O-])c1 + nitromethane (C[N+](=O)[O-]); broken N-C in O=[N+]([O-])CNc1cccc([N+](=O)[O-])c1 76.9, N-H in ammonia (N) 107.2; formed N-N in NNc1cccc([N+](=O)[O-])c1 56.3, C-H in nitromethane (C[N+](=O)[O-]) 101.0; ΔH 184.1 - 157.3 = 26.8 kcal/mol

O=[N+]([O-])c1cccc(NCBr)c1 + ammonia (N) → Nc1cccc(NCBr)c1 + O=[NH+][O-]; broken C-N in O=[N+]([O-])c1cccc(NCBr)c1 73.5, N-H in ammonia (N) 107.2; formed C-N in Nc1cccc(NCBr)c1 104.7, N-H in O=[NH+][O-] 70.4; ΔH 180.7 - 175.1 = 5.6 kcal/mol